# Calculated enthalpies of isomers (isolated molecules, 298.15 K)

## C10H19N (±0.5 kcal/mol)

isomer: enthalpy above the lowest of these (kcal/mol)
CC(C)C[C@@H](C#N)C(C)(C)C: 0.0
CC(C)(C)CCCCCC#N: 2.9
CC[C@@H]1CCC[C@H](C2CC2)N1: 20.8
C=C(C)/C(CC(C)(C)C)=N/C: 23.8
C=C(C)C/C(=N\C)C(C)(C)C: 24.7
CC(C)(C)C/N=C/CC1CC1: 32.1
C/N=C(\CC(C)C)C1CCC1: 32.7
C/N=C(\CC1CCC1)C(C)C: 33.7
CC#CC[C@@H](CN)C(C)(C)C: 40.6
NC[C@@H](CC1CC1)C1CCC1: 45.4
C#CCC[C@@H](CN)C(C)(C)C: 45.5
C#C[C@@H](CCCC)CN(C)C: 55.9

## C5H11NO2 (±0.18 kcal/mol)

OCC[C@@H]1N[C@@H]1CO: 0.0
OCC[C@@H]1N[C@H]1CO: 0.2

## C15H20 (±0.2 kcal/mol)

c1ccc2c(c1)CCC[C@@H]1CCCC[C@H]21: 0.0
c1ccc2c(c1)CCC[C@@H]1CCCC[C@@H]21: 0.7

## C6H7NO (±0.4 kcal/mol)

C=C/C=C/C=N/C=O: 0.0
C#C/C=C/C=N/CO: 31.1
C#CC/C=C/C=N/O: 53.3
C#C/C=C\C=N\OC: 60.0